Computed conformers (isolated molecules, atoms numbered as in the SMILES, hydrogens last, from a machine-learned potential, ±0.1 kcal/mol):

C=C[C@H](C=O)/C=C\N(C)C

conformer	shape	relative energy (kcal/mol)
1	C1-C2-C3-C4 129°; C2-C3-C4-O5 121°; C2-C3-C6-C7 -151°; C6-C7-N8-C9 8°	0.00
2	C1-C2-C3-C4 -20°; C2-C3-C4-O5 124°; C2-C3-C6-C7 -155°; C6-C7-N8-C9 156°	0.12
3	C1-C2-C3-C4 138°; C2-C3-C4-O5 9°; C2-C3-C6-C7 67°; C6-C7-N8-C9 21°	0.71
4	C1-C2-C3-C4 -113°; C2-C3-C4-O5 130°; C2-C3-C6-C7 -153°; C6-C7-N8-C9 -149°	0.74
5	C1-C2-C3-C4 122°; C2-C3-C4-O5 103°; C2-C3-C6-C7 -110°; C6-C7-N8-C9 172°	1.29

Fc1ccc(CC(=S)OCC(F)(F)F)cc1

conformer	shape	relative energy (kcal/mol)
1	C4-C5-C6-C7 -87°; C5-C6-C7-S8 -100°; C6-C7-O9-C10 -175°; C7-O9-C10-C11 178°; O9-C10-C11-F12 -179°	0.00
2	C4-C5-C6-C7 87°; C5-C6-C7-S8 101°; C6-C7-O9-C10 170°; C7-O9-C10-C11 -103°; O9-C10-C11-F12 60°	1.14
3	C4-C5-C6-C7 -90°; C5-C6-C7-S8 -95°; C6-C7-O9-C10 -177°; C7-O9-C10-C11 -106°; O9-C10-C11-F12 61°	1.41

COC(=O)c1n[nH]c(NC(=O)c2cc(CCO)cnc2Cl)c1OC

conformer	shape	relative energy (kcal/mol)
1	C1-O2-C3-O4 0°; O2-C3-C5-N6 -5°; N7-C8-N9-C10 -4°; C8-N9-C10-O11 2°; N9-C10-C12-C13 -158°; hydrogen bond N7-H···O11 2.11 Å	0.00
2	C1-O2-C3-O4 -1°; O2-C3-C5-N6 -6°; N7-C8-N9-C10 1°; C8-N9-C10-O11 -2°; N9-C10-C12-C13 162°; hydrogen bond N7-H···O11 2.09 Å	0.23
3	C1-O2-C3-O4 0°; O2-C3-C5-N6 -6°; N7-C8-N9-C10 -1°; C8-N9-C10-O11 -1°; N9-C10-C12-C13 167°; hydrogen bond N7-H···O11 2.10 Å	0.87
4	C1-O2-C3-O4 -1°; O2-C3-C5-N6 175°; N7-C8-N9-C10 -6°; C8-N9-C10-O11 2°; N9-C10-C12-C13 -161°; hydrogen bond N7-H···O11 2.11 Å	1.71
5	C1-O2-C3-O4 -1°; O2-C3-C5-N6 179°; N7-C8-N9-C10 -3°; C8-N9-C10-O11 1°; N9-C10-C12-C13 -163°; hydrogen bond N7-H···O11 2.10 Å	2.14

C#C/C=C/N[C@H](C#CC)C=C

conformer	shape	relative energy (kcal/mol)
1	C3-C4-N5-C6 -10°; C4-N5-C6-C7 -65°; N5-C6-C10-C11 124°	0.00
2	C3-C4-N5-C6 148°; C4-N5-C6-C7 -68°; N5-C6-C10-C11 125°	0.78
3	C3-C4-N5-C6 -10°; C4-N5-C6-C7 -66°; N5-C6-C10-C11 -13°	1.01
4	C3-C4-N5-C6 7°; C4-N5-C6-C7 -167°; N5-C6-C10-C11 -121°	1.28
5	C3-C4-N5-C6 14°; C4-N5-C6-C7 -74°; N5-C6-C10-C11 -113°	1.42